Electron affinities of radicals (computed, gas phase, 298.15 K, from a machine-learned potential, ±0.5 kcal/mol):

| radical | anion | electron affinity (kcal/mol) |
| --- | --- | --- |
| COC(=O)[C](N)c1ccccc1 | COC(=O)[C-](N)c1ccccc1 | 33.4 |
| COC(=O)C([NH])c1ccccc1 | COC(=O)C([NH-])c1ccccc1 | 34.6 |
| [NH]c1ccc(C2C3CC32)cc1 | [NH-]c1ccc(C2C3CC32)cc1 | 37.5 |
| O=C1[CH]C(C2CC2)CC=C1 | O=C1C=CCC(C2CC2)[CH-]1 | 39.9 |
| COCOC(=O)[C](O)C(C)=O | COCOC(=O)[C-](O)C(C)=O | 52.6 |
| CC(C)(C)c1cc2ccccc2nc1C[O] | CC(C)(C)c1cc2ccccc2nc1C[O-] | 55.7 |
| NCC([O])Cc1nn[nH]n1 | NCC([O-])Cc1nn[nH]n1 | 56.5 |
| [CH2]S(=O)(=O)c1cccc(C=CCF)c1 | [CH2-]S(=O)(=O)c1cccc(C=CCF)c1 | 57.7 |
| [CH2]S(=O)(=O)c1cc(C(=O)O)ccn1 | [CH2-]S(=O)(=O)c1cc(C(=O)O)ccn1 | 59.4 |
| [CH2]C(=O)C(O)C(=O)OCOC | [CH2-]C(=O)C(O)C(=O)OCOC | 61.5 |
| C=CC([O])C(F)(F)F | C=CC([O-])C(F)(F)F | 65.6 |
| COCOC(=O)C([O])C(C)=O | COCOC(=O)C([O-])C(C)=O | 67.5 |
| NCC(O)CC1=N[N]N=N1 | NCC(O)Cc1nn[n-]n1 | 96.5 |
| CS(=O)(=O)c1cc(C([O])=O)ccn1 | CS(=O)(=O)c1cc(C(=O)[O-])ccn1 | 99.2 |